**Effects of one substituent (computed, gas phase, 298.15 K, ±2 kJ/mol)**

**Bond dissociation enthalpy**

substituent: molecule, product, bond dissociation enthalpy (kJ/mol)
- 4-aminophenyl: CC(=O)NC(O)(O)Cc1ccc(N)cc1, CC(=O)NC(O)(O)[CH]c1ccc(N)cc1 + [H], 382.3
- methylthio: CSCC(O)(O)NC(C)=O, CS[CH]C(O)(O)NC(C)=O + [H], 403.9
- trimethylsilyl: CC(=O)NC(O)(O)C[Si](C)(C)C, CC(=O)NC(O)(O)[CH][Si](C)(C)C + [H], 419.7
- 2-oxopropyl: CC(=O)CCC(O)(O)NC(C)=O, CC(=O)C[CH]C(O)(O)NC(C)=O + [H], 426.2
- propargyl: C#CCCC(O)(O)NC(C)=O, C#CC[CH]C(O)(O)NC(C)=O + [H], 434.0
- H: CC(=O)NC(C)(O)O, [CH2]C(O)(O)NC(C)=O + [H], 437.2

**Deprotonation enthalpy**

substituent: molecule, product, deprotonation enthalpy (kJ/mol)
- nitro: NN1CCOC([N+](=O)[O-])C1, NN1CCO[C-]([N+](=O)[O-])C1, 1486.0
- formyl: NN1CCOC(C=O)C1, NN1CCO[C-](C=O)C1, 1501.2
- acetyl: CC(=O)C1CN(N)CCO1, CC(=O)[C-]1CN(N)CCO1, 1522.2
- carboxy: NN1CCOC(C(=O)O)C1, NN1CCO[C-](C(=O)O)C1, 1522.9
- methoxycarbonyl: COC(=O)C1CN(N)CCO1, COC(=O)[C-]1CN(N)CCO1, 1531.9
- methylsulfonyl: CS(=O)(=O)C1CN(N)CCO1, CS(=O)(=O)[C-]1CN(N)CCO1, 1535.5
- cyano: N#CC1CN(N)CCO1, N#C[C-]1CN(N)CCO1, 1542.2
- carbamoyl: NC(=O)C1CN(N)CCO1, NC(=O)[C-]1CN(N)CCO1, 1554.4

**Proton affinity**

substituent: molecule, product, proton affinity (kJ/mol)
- cyano: C=CCC(=N)OCC#N, C=CCC(=[NH2+])OCC#N, 901.6
- H: C=CCC(=N)OC, C=CCC(=[NH2+])OC, 943.0
- ethynyl: C#CCOC(=N)CC=C, C#CCOC(=[NH2+])CC=C, 946.0
- fluoromethyl: C=CCC(=N)OCCF, C=CCC(=[NH2+])OCCF, 950.8
- dimethylphosphino: C=CCC(=N)OCP(C)C, C=CCC(=[NH2+])OCP(C)C, 963.8
- phenyl: C=CCC(=N)OCc1ccccc1, C=CCC(=[NH2+])OCc1ccccc1, 968.6
- trimethylsilyl: C=CCC(=N)OC[Si](C)(C)C, C=CCC(=[NH2+])OC[Si](C)(C)C, 970.9